Effects of one substituent, computed (gas phase, 298.15 K, ±2 kJ/mol):

Bond dissociation enthalpy:

substituent: molecule; product; bond dissociation enthalpy (kJ/mol)
formyl: CC(=O)OCC=O; CC(=O)O[CH]C=O + [H]; 372
cyclobutyl: CC(=O)OCC1CCC1; CC(=O)O[CH]C1CCC1 + [H]; 404
mercapto: CC(=O)OCS; CC(=O)O[CH]S + [H]; 405
benzyl: CC(=O)OCCc1ccccc1; CC(=O)O[CH]Cc1ccccc1 + [H]; 412
2-oxopropyl: CC(=O)CCOC(C)=O; CC(=O)C[CH]OC(C)=O + [H]; 413
hydroxymethyl: CC(=O)OCCO; CC(=O)O[CH]CO + [H]; 415
2-hydroxyethyl: CC(=O)OCCCO; CC(=O)O[CH]CCO + [H]; 421
trifluoromethoxy: CC(=O)OCOC(F)(F)F; CC(=O)O[CH]OC(F)(F)F + [H]; 424

formyl: O=CCC(Cl)C(=O)O; O=C[CH]C(Cl)C(=O)O + [H]; 393
carbamoyl: NC(=O)CC(Cl)C(=O)O; NC(=O)[CH]C(Cl)C(=O)O + [H]; 402
dihydroxyboryl: O=C(O)C(Cl)CB(O)O; O=C(O)C(Cl)[CH]B(O)O + [H]; 405
trimethylsilyl: C[Si](C)(C)CC(Cl)C(=O)O; C[Si](C)(C)[CH]C(Cl)C(=O)O + [H]; 409
cyanomethyl: N#CCCC(Cl)C(=O)O; N#CC[CH]C(Cl)C(=O)O + [H]; 418
H: CC(Cl)C(=O)O; [CH2]C(Cl)C(=O)O + [H]; 426
trifluoromethyl: O=C(O)C(Cl)CC(F)(F)F; O=C(O)C(Cl)[CH]C(F)(F)F + [H]; 430

Deprotonation enthalpy:

substituent: molecule; product; deprotonation enthalpy (kJ/mol)
methoxycarbonyl: COC(=O)c1ccc([N+](=O)[O-])[nH]1; COC(=O)c1ccc([N+](=O)[O-])[n-]1; 1377
acetamido: CC(=O)Nc1ccc([N+](=O)[O-])[nH]1; CC(=O)Nc1ccc([N+](=O)[O-])[n-]1; 1378
hydroxy: O=[N+]([O-])c1ccc(O)[nH]1; O=[N+]([O-])c1ccc(O)[n-]1; 1379
phenyl: O=[N+]([O-])c1ccc(-c2ccccc2)[nH]1; O=[N+]([O-])c1ccc(-c2ccccc2)[n-]1; 1381
mercapto: O=[N+]([O-])c1ccc(S)[nH]1; O=[N+]([O-])c1ccc(S)[n-]1; 1382
isopropyl: CC(C)c1ccc([N+](=O)[O-])[nH]1; CC(C)c1ccc([N+](=O)[O-])[n-]1; 1405
H: O=[N+]([O-])c1ccc[nH]1; O=[N+]([O-])c1ccc[n-]1; 1408
ethyl: CCc1ccc([N+](=O)[O-])[nH]1; CCc1ccc([N+](=O)[O-])[n-]1; 1408